## Computed conformers of N#CC[C@H]1CC[C@H](Br)C1=O (isolated molecules, atoms numbered as in the SMILES, hydrogens last, ±0.4 kJ/mol)

conformer	shape	ΔE (kJ/mol)
1	C2-C3-C4-C5 -50°	0.00
2	C2-C3-C4-C5 65°	3.56
3	C2-C3-C4-C5 -52°	3.98
4	C2-C3-C4-C5 64°	4.44
5	C2-C3-C4-C5 164°	15.02